Calculated positions (Å), displacements from the relaxed shape (Å), forces (kcal/mol/Å, ±0.2) and work on the way back, half of force times distance (kcal/mol), distorted molecules. Atoms in the order of the SMILES, hydrogens last

N#Cc1cc(C2CCC2)on1:

atom x y z dx dy dz Fx Fy Fz work
N1 -0.576 2.676 -4.698 0.000 0.000 0.000 37.8 -79.5 181.3 0.0
C2 -0.337 2.175 -3.554 0.022 -0.046 0.103 -60.0 133.6 -297.7 19.1
C3 -0.127 1.613 -2.385 0.000 0.000 0.000 15.6 -50.2 97.8 0.0
C4 -0.656 0.391 -1.895 0.000 0.000 0.000 1.0 -3.2 6.2 0.0
C5 -0.119 0.293 -0.652 0.000 0.000 0.000 -0.8 -1.2 -0.5 0.0
C6 -0.225 -0.704 0.431 0.000 0.000 0.000 0.3 0.4 0.5 0.0
C7 1.074 -1.272 1.060 0.000 0.000 0.000 -0.1 -0.5 -0.5 0.0
C8 0.352 -1.274 2.424 0.000 0.000 0.000 0.0 0.8 0.5 0.0
C9 -0.632 -0.231 1.851 0.000 0.000 0.000 -0.1 -1.1 0.2 0.0
O10 0.665 1.367 -0.418 0.000 0.000 0.000 0.8 0.9 0.7 0.0
N11 0.662 2.204 -1.515 0.000 0.000 0.000 5.6 -0.5 12.4 0.0
H12 -1.321 -0.289 -2.393 0.000 0.000 0.000 -0.2 0.1 -0.4 0.0
H13 -0.873 -1.512 0.097 0.000 0.000 0.000 -0.2 0.0 -0.3 0.0
H14 1.447 -2.213 0.664 0.000 0.000 0.000 0.0 -0.1 0.1 0.0
H15 1.865 -0.526 1.034 0.000 0.000 0.000 0.2 0.4 0.0 0.0
H16 0.929 -0.994 3.301 0.000 0.000 0.000 -0.1 -0.2 -0.2 0.0
H17 -0.143 -2.225 2.608 0.000 0.000 0.000 -0.1 -0.1 0.0 0.0
H18 -0.279 0.783 2.029 0.000 0.000 0.000 0.1 0.5 -0.1 0.0
H19 -1.683 -0.304 2.117 0.000 0.000 0.000 0.0 0.1 0.0 0.0

Sum of the work: 19.1 kcal/mol. Energy above the relaxed shape: 20.1 kcal/mol

NC(=O)[C@@H]1CC[C@H]1Br:

atom x y z dx dy dz Fx Fy Fz work
N1 -1.614 -1.613 1.008 0.043 -0.056 0.003 37.9 58.8 34.1 0.8
C2 -1.233 -0.961 -0.162 0.028 0.047 0.013 -39.4 -58.5 2.1 1.9
O3 -1.539 -1.459 -1.240 -0.004 0.029 0.017 10.4 18.2 5.8 -0.3
C4 -0.438 0.273 0.035 -0.001 0.027 0.054 6.9 23.6 -44.4 0.9
C5 0.230 0.931 -1.340 0.024 0.054 -0.073 65.4 -130.6 113.0 6.9
C6 1.501 1.156 -0.441 0.029 -0.009 -0.021 -61.6 48.3 46.5 1.6
C7 1.005 0.026 0.474 0.017 -0.040 -0.056 -26.4 83.4 33.1 2.8
Br8 1.236 0.303 2.410 -0.010 0.022 -0.030 4.2 -2.9 -1.4 0.0
H9 -1.248 -1.143 1.901 0.035 0.077 0.027 -26.1 -36.1 -40.1 2.4
H10 -2.148 -2.470 1.004 -0.052 -0.010 0.022 6.0 6.9 -1.3 0.2
H11 -1.016 1.036 0.622 -0.044 0.049 0.048 20.8 -15.5 -9.5 1.1
H12 -0.248 1.678 -1.702 0.057 -0.051 0.002 -66.7 111.4 -58.4 4.8
H13 0.415 0.102 -2.012 0.042 -0.018 0.017 -5.6 3.1 -7.1 0.2
H14 1.463 2.200 0.129 0.047 0.058 0.073 0.4 -52.1 -27.8 2.5
H15 2.431 1.015 -0.834 -0.018 -0.015 0.040 56.1 -4.8 -28.5 1.0
H16 1.391 -0.906 0.309 -0.007 0.004 0.025 17.7 -53.1 -16.3 0.4

Sum of the work: 27.2 kcal/mol. Energy above the relaxed shape: 26.6 kcal/mol